## Electron affinities of radicals, calculated (gas phase, 298.15 K, machine-learned potential, ±0.02 eV)

radical: anion, electron affinity (eV)
CC1CO[C](S(C)(=O)=O)C1: CC1CO[C-](S(C)(=O)=O)C1, 1.476
CC(=O)N1CC[C](C(N)=O)CC1=O: CC(=O)N1CC[C-](C(N)=O)CC1=O, 1.864
[CH2]C(=O)N1CCC(C(N)=O)CC1=O: [CH2-]C(=O)N1CCC(C(N)=O)CC1=O, 2.086
CC(C[CH]C#N)P(=O)(O)O: CC(C[CH-]C#N)P(=O)(O)O, 2.160
[CH2]S(=O)(=O)C1CC(C)CO1: [CH2-]S(=O)(=O)C1CC(C)CO1, 2.282
C=C(C)[C]1C=CC=CC1=O: C=C(C)[c-]1ccccc1=O, 2.388
CN(C)C1=CN=N[N]1: CN(C)c1cnn[n-]1, 2.491
CC(=O)N1CCC(C(N)=O)[CH]C1=O: CC(=O)N1CCC(C(N)=O)[CH-]C1=O, 2.565
[CH2]C(=O)OC(=O)Cc1ccncc1: [CH2-]C(=O)OC(=O)Cc1ccncc1, 2.761
CC(=O)OC(=O)[CH]c1ccncc1: CC(=O)OC(=O)[CH-]c1ccncc1, 3.009
CC(=O)N1CCC(C([NH])=O)CC1=O: CC(=O)N1CCC(C([NH-])=O)CC1=O, 3.395
CC(CCC#N)P([O])(=O)O: CC(CCC#N)P(=O)([O-])O, 4.622